Bonds broken and formed (calculated, isolated molecules, 298.15 K, bond dissociation enthalpies in kcal/mol, from a machine-learned potential, ±0.7 kcal/mol)

O=C(NC12CCCC1CC2)c1cccc2ccccc12 + Cl → O=C(NC12CCCC1CC2)c1ccc(Cl)c2ccccc12 + [H][H]; broken C-H in O=C(NC12CCCC1CC2)c1cccc2ccccc12 113.0, Cl-H in Cl 103.0; formed C-Cl in O=C(NC12CCCC1CC2)c1ccc(Cl)c2ccccc12 96.7, H-H in [H][H] 104.1; ΔH 216.0 - 200.8 = 15.2 kcal/mol